Relaxed molecules: calculated positions (Å); atoms in the order of the SMILES, hydrogens last

## COc1ccc(/C=C/C=N/c2ccccc2)cc1

Double bonds: C7=C8, C9=N10
Aromatic bonds: C3:C4, C3:C18, C4:C5, C5:C6, C6:C17, C11:C12, C11:C16, C12:C13, C13:C14, C14:C15, C15:C16, C17:C18

33
COc1ccc(/C=C/C=N/c2ccccc2)cc1
C -2.359 -5.593 -3.498
O -1.410 -5.414 -2.463
C -1.186 -4.142 -2.048
C -0.251 -3.997 -1.017
C 0.047 -2.745 -0.521
C -0.573 -1.594 -1.036
C -0.298 -0.253 -0.534
C 0.443 0.073 0.541
C 0.624 1.452 0.938
N 1.289 1.765 1.986
C 1.444 3.134 2.277
C 1.790 4.073 1.301
C 1.940 5.412 1.645
C 1.742 5.827 2.957
C 1.415 4.888 3.932
C 1.281 3.548 3.600
C -1.492 -1.761 -2.069
C -1.810 -3.018 -2.578
H -2.405 -6.661 -3.678
H -3.342 -5.232 -3.196
H -2.047 -5.083 -4.411
H 0.227 -4.882 -0.626
H 0.776 -2.656 0.272
H -0.760 0.556 -1.092
H 0.920 -0.673 1.165
H 0.150 2.215 0.311
H 1.968 3.745 0.286
H 2.217 6.130 0.886
H 1.858 6.868 3.221
H 1.269 5.202 4.957
H 1.041 2.807 4.349
H -1.979 -0.888 -2.486
H -2.532 -3.100 -3.375

## COc1ccc(CC(=N)N)cc1

Double bond: C8=N9
Aromatic bonds: C3:C4, C3:C12, C4:C5, C5:C6, C6:C11, C11:C12

24
COc1ccc(CC(=N)N)cc1
C 3.043 1.932 2.135
O 2.717 0.594 1.815
C 1.511 0.379 1.226
C 1.207 -0.955 0.937
C 0.006 -1.276 0.336
C -0.926 -0.285 0.006
C -2.220 -0.655 -0.674
C -2.011 -1.292 -2.032
N -2.543 -2.380 -2.441
N -1.221 -0.555 -2.885
C -0.607 1.034 0.295
C 0.601 1.379 0.905
H 4.026 1.899 2.592
H 3.079 2.555 1.240
H 2.325 2.353 2.842
H 1.930 -1.716 1.193
H -0.214 -2.313 0.110
H -2.826 0.242 -0.810
H -2.790 -1.351 -0.058
H -3.148 -2.762 -1.721
H -0.941 -1.053 -3.714
H -0.495 -0.008 -2.457
H -1.310 1.818 0.047
H 0.810 2.416 1.116